Proton affinities of C=C(C=CCN)C(F)F, computed (gas phase, 298.15 K, ±2 kJ/mol)

ion formed: atom; proton affinity (kJ/mol)
C=C(C=CC[NH3+])C(F)F: N; 916